**Calculated conformers (isolated molecules, atoms numbered as in the SMILES, hydrogens last, ±0.004 eV)**

OC[C@@H]1C[C@H]1/C=C/Cc1ccccc1:

conformer: shape | ΔE (eV)
1: H15-O1-C2-C3 -50°; O1-C2-C3-C4 153°; C4-C5-C6-C7 94°; C6-C7-C8-C9 118°; C7-C8-C9-C10 115° | 0.000
2: H15-O1-C2-C3 -50°; O1-C2-C3-C4 153°; C4-C5-C6-C7 96°; C6-C7-C8-C9 120°; C7-C8-C9-C10 88° | 0.009
3: H15-O1-C2-C3 52°; O1-C2-C3-C4 -83°; C4-C5-C6-C7 93°; C6-C7-C8-C9 118°; C7-C8-C9-C10 -57° | 0.009
4: H15-O1-C2-C3 50°; O1-C2-C3-C4 -82°; C4-C5-C6-C7 -21°; C6-C7-C8-C9 119°; C7-C8-C9-C10 -65° | 0.010
5: H15-O1-C2-C3 50°; O1-C2-C3-C4 -82°; C4-C5-C6-C7 97°; C6-C7-C8-C9 4°; C7-C8-C9-C10 85° | 0.014

OC[C@@H]1C[C@H]1/C=C\Cc1ccccc1:

1: H15-O1-C2-C3 -57°; O1-C2-C3-C4 155°; C4-C5-C6-C7 -155°; C6-C7-C8-C9 -62°; C7-C8-C9-C10 139° | 0.000
2: H15-O1-C2-C3 176°; O1-C2-C3-C4 148°; C4-C5-C6-C7 -156°; C6-C7-C8-C9 -104°; C7-C8-C9-C10 65° | 0.080
3: H15-O1-C2-C3 -64°; O1-C2-C3-C4 155°; C4-C5-C6-C7 138°; C6-C7-C8-C9 70°; C7-C8-C9-C10 11° | 0.095
4: H15-O1-C2-C3 53°; O1-C2-C3-C4 146°; C4-C5-C6-C7 143°; C6-C7-C8-C9 -98°; C7-C8-C9-C10 -1° | 0.098
5: H15-O1-C2-C3 168°; O1-C2-C3-C4 150°; C4-C5-C6-C7 149°; C6-C7-C8-C9 89°; C7-C8-C9-C10 -113° | 0.155